Computed reaction enthalpies from bond strengths (isolated molecules, 298.15 K, bond dissociation enthalpies in kJ/mol, machine-learned potential, ±1.9 kJ/mol)

O=[N+]([O-])CNCCl + [H][H] (hydrogen) -> CNC[N+](=O)[O-] + Cl (hydrogen chloride): ΔH -59.8 kJ/mol
  broken: C-Cl in O=[N+]([O-])CNCCl 334.4, H-H in [H][H] (hydrogen) 435.4
  formed: C-H in CNC[N+](=O)[O-] 398.5, Cl-H in Cl (hydrogen chloride) 431.1

COCCC(=O)O + Br (hydrogen bromide) -> COCC(Br)C(=O)O + [H][H] (hydrogen): ΔH 68.4 kJ/mol
  broken: C-H in COCCC(=O)O 398.5, Br-H in Br (hydrogen bromide) 364.7
  formed: C-Br in COCC(Br)C(=O)O 259.4, H-H in [H][H] (hydrogen) 435.4

Oc1nc(C2CC2)co1 + ClCl (chlorine) -> Cl (hydrogen chloride) + Oc1nc(C2CC2Cl)co1: ΔH -123.9 kJ/mol
  broken: H-C in Oc1nc(C2CC2)co1 455.9, Cl-Cl in ClCl (chlorine) 242.0
  formed: H-Cl in Cl (hydrogen chloride) 431.1, C-Cl in Oc1nc(C2CC2Cl)co1 390.7